Acidities (computed, isolated molecules, 298.15 K, from a machine-learned potential, ±0.02 eV)

NC(=O)CCc1cccc(C(=O)O)c1

| ion formed | atom | deprotonation enthalpy (eV) |
| --- | --- | --- |
| NC(=O)CCc1cccc(C(=O)[O-])c1 | O | 14.540 |
| [NH-]C(=O)CCc1cccc(C(=O)O)c1 | N | 15.356 |
| NC(=O)[CH-]Cc1cccc(C(=O)O)c1 | C | 15.850 |

NC(=O)C1CC(Cl)C1

| ion formed | atom | deprotonation enthalpy (eV) |
| --- | --- | --- |
| [NH-]C(=O)C1CC(Cl)C1 | N | 15.294 |
| NC(=O)[C-]1CC(Cl)C1 | C | 16.008 |

NC(=O)COc1cccc(S)c1

| ion formed | atom | deprotonation enthalpy (eV) |
| --- | --- | --- |
| NC(=O)COc1cccc([S-])c1 | S | 14.483 |
| [NH-]C(=O)COc1cccc(S)c1 | N | 15.277 |
| NC(=O)[CH-]Oc1cccc(S)c1 | C | 15.911 |

CC(C)(C)CNC(=O)CC(C)(C)C

| ion formed | atom | deprotonation enthalpy (eV) |
| --- | --- | --- |
| CC(C)(C)C[N-]C(=O)CC(C)(C)C | N | 15.443 |
| CC(C)(C)[CH-]C(=O)NCC(C)(C)C | C | 16.173 |

CC(=O)OCCc1cccc(CO)c1

| ion formed | atom | deprotonation enthalpy (eV) |
| --- | --- | --- |
| CC(=O)OCCc1cccc(C[O-])c1 | O | 15.690 |
| [CH2-]C(=O)OCCc1cccc(CO)c1 | C | 15.833 |